Isomers (computed, isolated molecules, 298.15 K):

C11H17NO (±0.01 eV):

| isomer | enthalpy above the lowest of these (eV) |
| --- | --- |
| C/N=C(\CC(C)(C)C)c1ccco1 | 0.000 |
| C/N=C(/CC(C)(C)C)c1ccco1 | 0.019 |

C6H9NO2S (±0.009 eV):

| isomer | enthalpy above the lowest of these (eV) |
| --- | --- |
| CC(=O)NC1=C[C@@H]1[S@](C)=O | 0.000 |
| CC(=O)NC1=C[C@@H]1[S@@](C)=O | 0.004 |

C5H10BNO3 (±0.009 eV):

| isomer | enthalpy above the lowest of these (eV) |
| --- | --- |
| CC(=O)C[C@@H]1N[C@@H]1B(O)O | 0.000 |
| CC(=O)C[C@@H]1N[C@H]1B(O)O | 0.031 |

C12H11F3O2 (±0.012 eV):

| isomer | enthalpy above the lowest of these (eV) |
| --- | --- |
| COC(=O)/C=C(\C)c1ccc(C(F)(F)F)cc1 | 0.000 |
| COC(=O)/C=C(/C)c1ccc(C(F)(F)F)cc1 | 0.080 |

C9H15FO (±0.009 eV):

| isomer | enthalpy above the lowest of these (eV) |
| --- | --- |
| C=C[C@@H](F)O/C=C/C(C)(C)C | 0.000 |
| C=C[C@@H](F)O/C=C\C(C)(C)C | 0.042 |

C9H13Cl (±0.009 eV):

| isomer | enthalpy above the lowest of these (eV) |
| --- | --- |
| C=CC/C=C/[C@@H]1C[C@@H]1CCl | 0.000 |
| C=CC/C=C\[C@@H]1C[C@H]1CCl | 0.015 |
| C=CC/C=C/[C@@H]1C[C@H]1CCl | 0.025 |
| C=CC/C=C\[C@@H]1C[C@@H]1CCl | 0.047 |

C12H23N3OSi (±0.012 eV):

| isomer | enthalpy above the lowest of these (eV) |
| --- | --- |
| CC(C)C[Si](C)(C)[C@@H]1C[C@@H]1OCn1cnnc1 | 0.000 |
| CC(C)C[Si](C)(C)[C@@H]1C[C@H]1OCn1cnnc1 | 0.022 |

C15H21N3O2S (±0.04 eV):

| isomer | enthalpy above the lowest of these (eV) |
| --- | --- |
| O=C(Nc1ccns1)N[C@@H]1O[C@@H]2CCC[C@@H]2[C@@H]2CCC[C@H]21 | 0.000 |
| C=Cc1c(C(=O)O)cccc1N(C)CN[C@@]1(S)CCNC1 | 1.582 |
| CN(C)c1ccccc1C(=O)N[C@@H]1CCC[C@@H](/C=N/O)S1 | 1.888 |
| CNc1cnnc(C(=O)[C@@]2(OC)CC[C@H]3CCS[C@H]3C2)c1 | 1.973 |